Hydration of the carbonyl group with O by substituent, computed (gas phase, 298.15 K, machine-learned potential, ±0.6 kcal/mol)

| substituent | molecule | product | reaction enthalpy (kcal/mol) |
| --- | --- | --- | --- |
| hydroxy | O=C(O)CCC(=O)CO | O=C(O)CCC(O)(O)CO | -5.9 |
| phenyl | O=C(O)CCC(=O)Cc1ccccc1 | O=C(O)CCC(O)(O)Cc1ccccc1 | -6.9 |
| hydroxymethyl | O=C(O)CCC(=O)CCO | O=C(O)CCC(O)(O)CCO | -6.5 |
| H | CC(=O)CCC(=O)O | CC(O)(O)CCC(=O)O | -5.9 |
| oxiranyl | O=C(O)CCC(=O)CC1CO1 | O=C(O)CCC(O)(O)CC1CO1 | -6.3 |